Computed conformers (gas phase, atoms numbered as in the SMILES, hydrogens last, ±0.004 eV)

CO[C@@H]1CCN[C@H]1CO

conformer: shape | energy above the lowest (eV)
- 1: C1-O2-C3-C4 -170°; N6-C7-C8-O9 54°; C7-C8-O9-H22 -46°; hydrogen bond O9-H···N6 2.23 Å | 0.000
- 2: C1-O2-C3-C4 -72°; N6-C7-C8-O9 -53°; C7-C8-O9-H22 39°; hydrogen bond O9-H···N6 2.18 Å | 0.030
- 3: C1-O2-C3-C4 -172°; N6-C7-C8-O9 47°; C7-C8-O9-H22 -53°; hydrogen bond O9-H···N6 2.22 Å | 0.089
- 4: C1-O2-C3-C4 -77°; N6-C7-C8-O9 -61°; C7-C8-O9-H22 38° | 0.109
- 5: C1-O2-C3-C4 -171°; N6-C7-C8-O9 62°; C7-C8-O9-H22 -175° | 0.121

CO[C@@H]1CCN[C@@]2([C@H](O)F)CCCC[C@@H]2[C@@H]1S(N)(=O)=O

- 1: C1-O2-C3-C4 -65°; N6-C7-C8-O9 -49°; C7-C8-O9-H31 -69°; C15-C16-S17-N18 -171°; C16-S17-N18-H42 96°; N6 on C7 equatorial; C8 on C7 axial; C16 on C15 equatorial; hydrogen bond N6-H···O2 2.20 Å; hydrogen bond N6-H···O9 2.15 Å; hydrogen bond O9-H···O20 1.74 Å | 0.000
- 2: C1-O2-C3-C4 -67°; N6-C7-C8-O9 -63°; C7-C8-O9-H31 -70°; C15-C16-S17-N18 -177°; C16-S17-N18-H42 94°; N6 on C7 equatorial; C8 on C7 axial; C16 on C15 equatorial; hydrogen bond O9-H···O19 1.85 Å | 0.123
- 3: C1-O2-C3-C4 -97°; N6-C7-C8-O9 68°; C7-C8-O9-H31 -45°; C15-C16-S17-N18 83°; C16-S17-N18-H42 -121°; N6 on C7 equatorial; C8 on C7 axial; C16 on C15 equatorial; hydrogen bond N6-H···O2 2.01 Å | 0.143
- 4: C1-O2-C3-C4 -88°; N6-C7-C8-O9 53°; C7-C8-O9-H31 -45°; C15-C16-S17-N18 -117°; C16-S17-N18-H42 71°; hydrogen bond O9-H···N6 2.15 Å; hydrogen bond N18-H···O2 2.12 Å | 0.165
- 5: C1-O2-C3-C4 -90°; N6-C7-C8-O9 -61°; C7-C8-O9-H31 -66°; C15-C16-S17-N18 69°; C16-S17-N18-H42 130°; N6 on C7 equatorial; C8 on C7 axial; C16 on C15 equatorial; hydrogen bond O9-H···O2 2.22 Å; hydrogen bond O9-H···O20 1.96 Å | 0.181

CO[C@@H]1CCN[C@@]2([C@H](O)F)CCCC[C@H]2[C@H]1S(N)(=O)=O

- 1: C1-O2-C3-C4 -85°; N6-C7-C8-O9 47°; C7-C8-O9-H31 -34°; C15-C16-S17-N18 -150°; C16-S17-N18-H42 76°; N6 on C7 axial; C8 on C7 equatorial; C16 on C15 equatorial; hydrogen bond O9-H···N6 2.04 Å; hydrogen bond N18-H···O2 2.17 Å | 0.000
- 2: C1-O2-C3-C4 -84°; N6-C7-C8-O9 -174°; C7-C8-O9-H31 175°; C15-C16-S17-N18 -146°; C16-S17-N18-H42 -77°; N6 on C7 axial; C8 on C7 equatorial; C16 on C15 equatorial | 0.262
- 3: C1-O2-C3-C4 -165°; N6-C7-C8-O9 45°; C7-C8-O9-H31 170°; C15-C16-S17-N18 73°; C16-S17-N18-H42 -28°; N6 on C7 equatorial; C8 on C7 axial; C16 on C15 axial; hydrogen bond N18-H···N6 1.97 Å | 0.357
- 4: C1-O2-C3-C4 -166°; N6-C7-C8-O9 42°; C7-C8-O9-H31 -27°; C15-C16-S17-N18 -173°; C16-S17-N18-H42 115°; hydrogen bond N6-H···O19 2.11 Å; hydrogen bond O9-H···N6 1.92 Å | 0.360
- 5: C1-O2-C3-C4 49°; N6-C7-C8-O9 54°; C7-C8-O9-H31 -32°; C15-C16-S17-N18 -160°; C16-S17-N18-H42 -97°; hydrogen bond O9-H···N6 2.15 Å | 0.366

CO[C@@H]1CCN[C@@]2(C=O)CCCCN[C@@H]12

- 1: C1-O2-C3-C4 -164°; N6-C7-C8-O9 -170°; O2 on C3 axial; C8 on C7 axial; C10 on C7 equatorial; N14 on C15 axial | 0.000
- 2: C1-O2-C3-C4 -61°; N6-C7-C8-O9 21°; O2 on C3 axial; C8 on C7 axial; C10 on C7 equatorial; N14 on C15 axial | 0.137
- 3: C1-O2-C3-C4 -59°; N6-C7-C8-O9 11°; O2 on C3 axial; C8 on C7 axial; C10 on C7 equatorial; N14 on C15 axial | 0.171
- 4: C1-O2-C3-C4 -155°; N6-C7-C8-O9 12°; O2 on C3 axial; C8 on C7 axial; C10 on C7 equatorial; N14 on C15 axial | 0.186

CO[C@@H]1CCN[C@@]2(C=O)CCCCN[C@H]12

- 1: C1-O2-C3-C4 -72°; N6-C7-C8-O9 22°; O2 on C3 axial; C8 on C7 axial; C10 on C7 equatorial; N14 on C15 equatorial | 0.000
- 2: C1-O2-C3-C4 -67°; N6-C7-C8-O9 6°; hydrogen bond N6-H···O9 2.12 Å | 0.231
- 3: C1-O2-C3-C4 -164°; N6-C7-C8-O9 39°; hydrogen bond N14-H···O2 2.12 Å | 0.249
- 4: C1-O2-C3-C4 -74°; N6-C7-C8-O9 159° | 0.271
- 5: C1-O2-C3-C4 -78°; N6-C7-C8-O9 43°; hydrogen bond N14-H···O2 2.07 Å | 0.335

CO[C@@H]1CCN[C@]2(C=O)CCCCN[C@@H]12

- 1: C1-O2-C3-C4 -72°; N6-C7-C8-O9 -25°; O2 on C3 equatorial; C8 on C7 axial; C10 on C7 equatorial; N14 on C15 equatorial; hydrogen bond N14-H···O2 2.25 Å | 0.000
- 2: C1-O2-C3-C4 -74°; N6-C7-C8-O9 -25°; O2 on C3 equatorial; C8 on C7 axial; C10 on C7 equatorial; N14 on C15 equatorial; hydrogen bond N14-H···O2 2.18 Å | 0.023
- 3: C1-O2-C3-C4 59°; N6-C7-C8-O9 -27°; O2 on C3 equatorial; C8 on C7 axial; C10 on C7 equatorial; N14 on C15 equatorial; hydrogen bond N14-H···O2 2.26 Å | 0.061
- 4: C1-O2-C3-C4 -77°; N6-C7-C8-O9 105°; O2 on C3 equatorial; C8 on C7 axial; C10 on C7 equatorial; N14 on C15 equatorial; hydrogen bond N14-H···O2 2.22 Å | 0.113